## Electron affinities of radicals, computed (gas phase, 298.15 K, ±2 kJ/mol)

radical	anion	electron affinity (kJ/mol)
C=CC([CH]C(=O)O)C=O	C=CC(C=O)[CH-]C(=O)O	220
C=C[C](C=O)CC(=O)O	C=C[C-](C=O)CC(=O)O	261
O=C(O)[CH]C(=O)OC(=O)O	O=C(O)[CH-]C(=O)OC(=O)O	359
C=CC(C=O)CC([O])=O	C=CC(C=O)CC(=O)[O-]	362
[O]C(=O)CC(=O)OC(=O)O	O=C([O-])CC(=O)OC(=O)O	426